Enthalpies of homolysis of O=CCO, computed (gas phase, 298.15 K, ±0.4 kcal/mol)

| bond | radicals formed | enthalpy of homolysis (kcal/mol) |
| --- | --- | --- |
| C-H | O=C[CH]O + hydrogen atom, [H] | 79.5 |
| C-C | formyl radical, [CH]=O + [CH2]O | 81.6 |
| C-O | [CH2]C=O + hydroxyl radical, [OH] | 88.3 |
| C-H | O=[C]CO + hydrogen atom, [H] | 91.5 |
| O-H | [O]CC=O + hydrogen atom, [H] | 108.6 |